# Bond dissociation enthalpies, computed (isolated molecules, 298.15 K, some bonds left out, ±1.9 kJ/mol)

## BrC=CCC1CC1

bond,radicals formed,bond dissociation enthalpy (kJ/mol)
C-Br,[Br] (bromine atom) + [CH]=CCC1CC1,339
C-C,[CH]=CBr + [CH2]C1CC1,409
C-C,[CH2]C=CBr + [CH]1CC1,347
C-H,Br[C]=CCC1CC1 + [H] (hydrogen atom),455
C-H,BrC=[C]CC1CC1 + [H] (hydrogen atom),444
C-H,BrC=C[CH]C1CC1 + [H] (hydrogen atom),349
C-H,BrC=CC[C]1CC1 + [H] (hydrogen atom),446
C-H,BrC=CCC1[CH]C1 + [H] (hydrogen atom),455

## O=C(CBr)NCS

bond,radicals formed,bond dissociation enthalpy (kJ/mol)
C-C,O=[C]NCS + [CH2]Br,366
C-Br,[CH2]C(=O)NCS + [Br] (bromine atom),275
C-N,O=[C]CBr + [NH]CS,407
C-N,[NH]C(=O)CBr + [CH2]S,387
C-S,[CH2]NC(=O)CBr + [SH] (sulfanyl radical),287
C-H,O=C([CH]Br)NCS + [H] (hydrogen atom),394
N-H,O=C(CBr)[N]CS + [H] (hydrogen atom),457
C-H,O=C(CBr)N[CH]S + [H] (hydrogen atom),385
S-H,O=C(CBr)NC[S] + [H] (hydrogen atom),370

## COC(=O)C(C)=NO

bond,radicals formed,bond dissociation enthalpy (kJ/mol)
C-O,[CH3] (methyl radical) + CC(=NO)C([O])=O,367
C-O,C[O] (methoxy radical) + CC([C]=O)=NO,415
C-C,CO[C]=O + C[C]=NO,402
C-C,COC(=O)[C]=NO + [CH3] (methyl radical),419
N-O,COC(=O)C(C)=[N] + [OH] (hydroxyl radical),264
C-H,[CH2]OC(=O)C(C)=NO + [H] (hydrogen atom),415
C-H,[CH2]C(=NO)C(=O)OC + [H] (hydrogen atom),374
O-H,COC(=O)C(C)=N[O] + [H] (hydrogen atom),346

## CCCNCNC(C)=O

bond,radicals formed,bond dissociation enthalpy (kJ/mol)
C-C,[CH3] (methyl radical) + [CH2]CNCNC(C)=O,369
C-N,[CH2]CC + CC(=O)NC[NH],347
C-N,CCC[NH] + [CH2]NC(C)=O,327
C-N,[CH2]NCCC + CC([NH])=O,377
C-N,CCCNC[NH] + C[C]=O (acetyl radical),400
C-C,CCCNCN[C]=O + [CH3] (methyl radical),368
C-H,[CH2]CCNCNC(C)=O + [H] (hydrogen atom),424
C-H,C[CH]CNCNC(C)=O + [H] (hydrogen atom),407
N-H,CCC[N]CNC(C)=O + [H] (hydrogen atom),395
C-H,CCCN[CH]NC(C)=O + [H] (hydrogen atom),376
N-H,CCCNC[N]C(C)=O + [H] (hydrogen atom),450
C-H,[CH2]C(=O)NCNCCC + [H] (hydrogen atom),405

## CSc1ccc(SC)o1

bond,radicals formed,bond dissociation enthalpy (kJ/mol)
C-S,[CH3] (methyl radical) + CSc1ccc([S])o1,243
C-S,C[S] + CSc1cc[c]o1,391
C-H,[CH2]Sc1ccc(SC)o1 + [H] (hydrogen atom),400
C-H,CSc1[c]cc(SC)o1 + [H] (hydrogen atom),502

## CCC(=O)CF

bond,radicals formed,bond dissociation enthalpy (kJ/mol)
C-C,[CH3] (methyl radical) + [CH2]C(=O)CF,351
C-C,[CH2]C (ethyl radical) + O=[C]CF,358
C-C,CC[C]=O + [CH2]F,349
C-F,[CH2]C(=O)CC + [F] (fluorine atom),438
C-H,[CH2]CC(=O)CF + [H] (hydrogen atom),426
C-H,C[CH]C(=O)CF + [H] (hydrogen atom),379
C-H,CCC(=O)[CH]F + [H] (hydrogen atom),381

## CC(C)Cc1cccs1

bond,radicals formed,bond dissociation enthalpy (kJ/mol)
C-C,[CH3] (methyl radical) + C[CH]Cc1cccs1,373
C-C,C[CH]C (isopropyl radical) + [CH2]c1cccs1,309
C-C,[CH2]C(C)C + [c]1cccs1,455
C-H,[CH2]C(C)Cc1cccs1 + [H] (hydrogen atom),426
C-H,C[C](C)Cc1cccs1 + [H] (hydrogen atom),407
C-H,CC(C)[CH]c1cccs1 + [H] (hydrogen atom),357
C-H,CC(C)Cc1[c]ccs1 + [H] (hydrogen atom),482
C-H,CC(C)Cc1c[c]cs1 + [H] (hydrogen atom),482
C-H,CC(C)Cc1cc[c]s1 + [H] (hydrogen atom),492